# Deprotonation enthalpies of C=CC(CN)OC(C)=N, computed (gas phase, 298.15 K, ±2 kJ/mol)

ion formed: atom, deprotonation enthalpy (kJ/mol)
- C=CC(C[NH-])OC(C)=N: N, 1613.3